Conformers, calculated (gas phase, atoms numbered as in the SMILES, hydrogens last, machine-learned potential, ±0.004 eV)

**C=CCCOC(=N)CCOC**

| conformer | shape | relative energy (eV) |
| --- | --- | --- |
| 1 | C1-C2-C3-C4 2°; C2-C3-C4-O5 -69°; C3-C4-O5-C6 172°; C4-O5-C6-N7 5°; O5-C6-C8-C9 55° | 0.000 |
| 2 | C1-C2-C3-C4 0°; C2-C3-C4-O5 180°; C3-C4-O5-C6 -180°; C4-O5-C6-N7 -3°; O5-C6-C8-C9 156°; hydrogen bond N7-H···O10 2.20 Å | 0.031 |
| 3 | C1-C2-C3-C4 117°; C2-C3-C4-O5 63°; C3-C4-O5-C6 -179°; C4-O5-C6-N7 -1°; O5-C6-C8-C9 -63° | 0.039 |
| 4 | C1-C2-C3-C4 -114°; C2-C3-C4-O5 -179°; C3-C4-O5-C6 82°; C4-O5-C6-N7 2°; O5-C6-C8-C9 103° | 0.045 |
| 5 | C1-C2-C3-C4 121°; C2-C3-C4-O5 -55°; C3-C4-O5-C6 -78°; C4-O5-C6-N7 -2°; O5-C6-C8-C9 66° | 0.054 |

**CP(C)CO[SiH2]C(C)(C)C**

| conformer | shape | relative energy (eV) |
| --- | --- | --- |
| 1 | C1-P2-C4-O5 51°; P2-C4-O5-Si6 -180°; C4-O5-Si6-C7 180°; O5-Si6-C7-C8 180° | 0.000 |
| 2 | C1-P2-C4-O5 -51°; P2-C4-O5-Si6 137°; C4-O5-Si6-C7 86°; O5-Si6-C7-C8 -62° | 0.026 |
| 3 | C1-P2-C4-O5 51°; P2-C4-O5-Si6 -164°; C4-O5-Si6-C7 89°; O5-Si6-C7-C8 61° | 0.029 |
| 4 | C1-P2-C4-O5 -172°; P2-C4-O5-Si6 -83°; C4-O5-Si6-C7 -164°; O5-Si6-C7-C8 -180° | 0.074 |
| 5 | C1-P2-C4-O5 172°; P2-C4-O5-Si6 99°; C4-O5-Si6-C7 -164°; O5-Si6-C7-C8 -180° | 0.077 |

**CC(=O)CBCc1ccncc1**

| conformer | shape | relative energy (eV) |
| --- | --- | --- |
| 1 | C1-C2-C4-B5 -157°; C2-C4-B5-C6 77°; C4-B5-C6-C7 -8°; B5-C6-C7-C8 85° | 0.000 |
| 2 | C1-C2-C4-B5 -109°; C2-C4-B5-C6 -26°; C4-B5-C6-C7 -94°; B5-C6-C7-C8 88° | 0.006 |
| 3 | C1-C2-C4-B5 -92°; C2-C4-B5-C6 139°; C4-B5-C6-C7 -84°; B5-C6-C7-C8 -76° | 0.040 |
| 4 | C1-C2-C4-B5 92°; C2-C4-B5-C6 114°; C4-B5-C6-C7 -179°; B5-C6-C7-C8 89° | 0.072 |
| 5 | C1-C2-C4-B5 71°; C2-C4-B5-C6 -173°; C4-B5-C6-C7 96°; B5-C6-C7-C8 -93° | 0.097 |

**C[C@@H]1c2[nH]cnc2C[C@@H]1C#C[C@@H]1C[C@@H]2[C@H]3NCOC[C@@H]3CN[C@@H]2C1**

| conformer | shape | relative energy (eV) |
| --- | --- | --- |
| 1 | differs in other angles | 0.000 |
| 2 | differs in other angles | 0.011 |
| 3 | differs in other angles | 0.051 |
| 4 | differs in other angles | 0.054 |
| 5 | differs in other angles | 0.188 |